## Calculated tautomers (gas phase, 298.15 K, machine-learned potential, ±0.4 kcal/mol)

tautomer A: tautomer B; ΔH (A to B) (kcal/mol); ΔG (A to B) (kcal/mol)
COCC1NC1C(C)=O: COCC1NC1=C(C)O; 22.9; 22.8
COCC1NC1C(C)=O: C=C(O)C1NC1COC; 9.4; 10.0
COCC1NC1[N+](=O)[O-]: COCC1NC1=[N+]([O-])O; 31.0; 30.3